Conformers of C[C@H](C[C@@H](O)c1c(C(=O)O)ccc2c1CCSC2)c1ccccc1 (calculated, isolated molecules, atoms numbered as in the SMILES, hydrogens last, from a machine-learned potential, ±0.4 kJ/mol)

| conformer | shape | relative energy (kJ/mol) |
| --- | --- | --- |
| 1 | C1-C2-C3-C4 -173°; C2-C3-C4-O5 -177°; C3-C4-O5-H32 67°; C3-C4-C6-C7 -55°; C6-C7-C8-O9 -29°; hydrogen bond O5-H···O9 1.86 Å | 0.0 |
| 2 | C1-C2-C3-C4 -178°; C2-C3-C4-O5 -175°; C3-C4-O5-H32 68°; C3-C4-C6-C7 -47°; C6-C7-C8-O9 -31°; hydrogen bond O5-H···O9 1.97 Å | 0.9 |
| 3 | C1-C2-C3-C4 -179°; C2-C3-C4-O5 -170°; C3-C4-O5-H32 -47°; C3-C4-C6-C7 -46°; C6-C7-C8-O9 141°; hydrogen bond O10-H···O5 1.81 Å | 12.3 |
| 4 | C1-C2-C3-C4 60°; C2-C3-C4-O5 56°; C3-C4-O5-H32 -168°; C3-C4-C6-C7 105°; C6-C7-C8-O9 -27° | 13.0 |